## Computed conformers (isolated molecules, atoms numbered as in the SMILES, hydrogens last, ±0.4 kJ/mol)

### NC(=O)[C@@H]1CCC[C@](N)(C=O)S1

conformer: shape, energy above the lowest (kJ/mol)
1: H13-N1-C2-O3 172°; N1-C2-C4-C5 175°; C7-C8-N9-H22 -51°; C7-C8-C10-O11 126°; C2 on C4 equatorial; N9 on C8 axial; C10 on C8 equatorial, 0.00
2: H13-N1-C2-O3 -177°; N1-C2-C4-C5 86°; C7-C8-N9-H22 -63°; C7-C8-C10-O11 120°; C2 on C4 equatorial; N9 on C8 axial; C10 on C8 equatorial, 3.51
3: H13-N1-C2-O3 9°; N1-C2-C4-C5 174°; C7-C8-N9-H22 169°; C7-C8-C10-O11 -18°; C2 on C4 equatorial; N9 on C8 axial; C10 on C8 equatorial, 10.10

### C#Cc1cc(C(F)F)c2ccc(NO)cc2c1O

1: C4-C5-C6-F7 121°; C11-C12-N13-O14 -162°; C12-N13-O14-H25 -120°; C16-C17-O18-H27 -180°, 0.00
2: C4-C5-C6-F7 121°; C11-C12-N13-O14 37°; C12-N13-O14-H25 -125°; C16-C17-O18-H27 180°, 2.20
3: C4-C5-C6-F7 -3°; C11-C12-N13-O14 -162°; C12-N13-O14-H25 -120°; C16-C17-O18-H27 -180°, 2.53
4: C4-C5-C6-F7 -113°; C11-C12-N13-O14 -36°; C12-N13-O14-H25 125°; C16-C17-O18-H27 -180°, 4.27
5: C4-C5-C6-F7 120°; C11-C12-N13-O14 164°; C12-N13-O14-H25 124°; C16-C17-O18-H27 3°, 18.70

### C=C[C@@H](O/C=C\CO)P(C)C

1: C1-C2-C3-O4 -8°; C2-C3-O4-C5 -79°; C3-O4-C5-C6 -176°; C5-C6-C7-O8 117°; C6-C7-O8-H20 -52°, 0.00
2: C1-C2-C3-O4 -3°; C2-C3-O4-C5 -136°; C3-O4-C5-C6 -170°; C5-C6-C7-O8 38°; C6-C7-O8-H20 -50°, 3.50
3: C1-C2-C3-O4 -8°; C2-C3-O4-C5 -80°; C3-O4-C5-C6 -170°; C5-C6-C7-O8 130°; C6-C7-O8-H20 173°, 4.59
4: C1-C2-C3-O4 130°; C2-C3-O4-C5 -67°; C3-O4-C5-C6 171°; C5-C6-C7-O8 55°; C6-C7-O8-H20 -52°, 6.67
5: C1-C2-C3-O4 140°; C2-C3-O4-C5 -165°; C3-O4-C5-C6 -175°; C5-C6-C7-O8 120°; C6-C7-O8-H20 -52°, 8.46

### C=Cc1cnc(C(=O)O)cn1

1: C1-C2-C3-C4 179°; N5-C6-C7-O8 180°; C6-C7-O9-H16 0°; hydrogen bond O9-H···N5 2.02 Å, 0.00
2: C1-C2-C3-C4 12°; N5-C6-C7-O8 -180°; C6-C7-O9-H16 0°; hydrogen bond O9-H···N5 2.03 Å, 4.03
3: C1-C2-C3-C4 -179°; N5-C6-C7-O8 179°; C6-C7-O9-H16 -180°, 10.46
4: C1-C2-C3-C4 -10°; N5-C6-C7-O8 -180°; C6-C7-O9-H16 -180°, 14.28
5: C1-C2-C3-C4 -179°; N5-C6-C7-O8 0°; C6-C7-O9-H16 180°, 14.82

17
C=Cc1cnc(C(=O)O)cn1 conformer 1, 0.00 kJ/mol
C 0.19 -3.12 1.39
C -0.62 -2.33 0.68
C -0.27 -0.97 0.28
C -1.16 -0.21 -0.48
N -0.89 1.04 -0.87
C 0.30 1.52 -0.49
C 0.62 2.92 -0.92
O 1.65 3.47 -0.63
O -0.34 3.50 -1.64
C 1.19 0.78 0.27
N 0.92 -0.46 0.65
H 1.16 -2.78 1.70
H -0.12 -4.12 1.65
H -1.60 -2.68 0.36
H -2.12 -0.61 -0.78
H -1.06 2.86 -1.73
H 2.14 1.20 0.56

17
C=Cc1cnc(C(=O)O)cn1 conformer 2, 4.03 kJ/mol
C 2.81 1.74 -0.71
C 2.32 0.51 -0.86
C 1.00 0.06 -0.41
C -0.01 0.95 0.02
N -1.19 0.52 0.44
C -1.39 -0.80 0.42
C -2.73 -1.29 0.88
O -3.03 -2.45 0.91
O -3.57 -0.32 1.26
C -0.42 -1.68 -0.02
N 0.78 -1.26 -0.44
H 2.27 2.53 -0.22
H 3.80 1.98 -1.07
H 2.91 -0.27 -1.33
H 0.15 2.02 0.02
H -3.09 0.52 1.14
H -0.61 -2.75 -0.03

17
C=Cc1cnc(C(=O)O)cn1 conformer 3, 10.46 kJ/mol
C 0.90 1.11 3.20
C 1.19 1.32 1.91
C 0.54 0.60 0.81
C 0.90 0.87 -0.52
N 0.36 0.25 -1.55
C -0.57 -0.66 -1.26
C -1.24 -1.41 -2.37
O -2.08 -2.25 -2.17
O -0.82 -1.04 -3.58
C -0.94 -0.94 0.05
N -0.39 -0.32 1.09
H 1.41 1.67 3.97
H 0.17 0.38 3.48
H 1.92 2.06 1.62
H 1.66 1.62 -0.73
H -1.32 -1.58 -4.21
H -1.69 -1.69 0.26

17
C=Cc1cnc(C(=O)O)cn1 conformer 4, 14.28 kJ/mol
C -1.91 -0.74 2.83
C -0.74 -1.07 2.27
C -0.23 -0.53 1.00
C -1.00 0.24 0.12
N -0.53 0.72 -1.02
C 0.75 0.43 -1.29
C 1.37 0.94 -2.55
O 2.51 0.71 -2.85
O 0.53 1.66 -3.30
C 1.53 -0.34 -0.43
N 1.04 -0.83 0.71
H -2.21 -1.19 3.77
H -2.59 -0.03 2.39
H -0.08 -1.77 2.75
H -2.04 0.45 0.34
H 1.04 1.92 -4.07
H 2.55 -0.57 -0.68

### COC(=O)c1nnc(C=O)c(C#N)n1

1: C1-O2-C3-O4 0°; O2-C3-C5-N6 0°; N7-C8-C9-O10 -179°, 0.00
2: C1-O2-C3-O4 0°; O2-C3-C5-N6 -179°; N7-C8-C9-O10 -179°, 0.62
3: C1-O2-C3-O4 0°; O2-C3-C5-N6 0°; N7-C8-C9-O10 1°, 12.10
4: C1-O2-C3-O4 0°; O2-C3-C5-N6 180°; N7-C8-C9-O10 0°, 13.58

18
COC(=O)c1nnc(C=O)c(C#N)n1 conformer 1, 0.00 kJ/mol
C -3.14 -0.12 -2.46
O -1.86 0.15 -1.88
C -1.68 -0.39 -0.69
O -2.47 -1.06 -0.09
C -0.31 -0.07 -0.13
N 0.51 0.67 -0.88
N 1.71 0.95 -0.38
C 2.05 0.49 0.81
C 3.43 0.87 1.25
O 3.90 0.52 2.30
C 1.15 -0.29 1.56
C 1.47 -0.82 2.87
N 1.67 -1.27 3.91
N -0.05 -0.58 1.08
H -3.14 0.38 -3.42
H -3.93 0.27 -1.82
H -3.28 -1.19 -2.58
H 3.96 1.50 0.52

18
COC(=O)c1nnc(C=O)c(C#N)n1 conformer 2, 0.62 kJ/mol
C 2.16 -3.05 0.94
O 1.21 -2.06 0.52
C 1.59 -0.81 0.77
O 2.61 -0.48 1.30
C 0.55 0.18 0.29
N 0.86 1.46 0.49
N -0.01 2.37 0.09
C -1.14 1.99 -0.49
C -2.04 3.11 -0.89
O -3.11 2.94 -1.41
C -1.43 0.63 -0.68
C -2.64 0.15 -1.29
N -3.58 -0.30 -1.78
N -0.56 -0.30 -0.28
H 1.72 -4.01 0.68
H 3.10 -2.91 0.42
H 2.33 -2.98 2.01
H -1.63 4.10 -0.67

18
COC(=O)c1nnc(C=O)c(C#N)n1 conformer 3, 12.10 kJ/mol
C -2.95 -2.56 0.90
O -1.72 -1.82 0.91
C -1.62 -0.93 -0.07
O -2.45 -0.71 -0.91
C -0.31 -0.18 -0.01
N 0.54 -0.49 0.97
N 1.69 0.16 1.03
C 1.96 1.09 0.12
C 3.28 1.81 0.22
O 4.09 1.55 1.06
C 1.03 1.38 -0.89
C 1.29 2.39 -1.89
N 1.56 3.21 -2.66
N -0.13 0.74 -0.96
H -3.79 -1.89 1.02
H -2.88 -3.24 1.74
H -3.05 -3.10 -0.04
H 3.45 2.58 -0.54

18
COC(=O)c1nnc(C=O)c(C#N)n1 conformer 4, 13.58 kJ/mol
C -1.84 -1.23 -3.18
O -1.12 -0.59 -2.12
C -1.05 -1.32 -1.00
O -1.53 -2.40 -0.85
C -0.28 -0.59 0.07
N -0.17 -1.25 1.23
N 0.50 -0.68 2.22
C 1.04 0.53 2.02
C 1.80 1.14 3.17
O 1.93 0.59 4.23
C 0.89 1.17 0.79
C 1.46 2.48 0.56
N 1.93 3.53 0.42
N 0.22 0.61 -0.21
H -1.81 -0.53 -4.01
H -1.36 -2.17 -3.45
H -2.86 -1.42 -2.88
H 2.22 2.13 2.97

### CO[C@@H](O)/C=C\C(=O)CCl

1: C1-O2-C3-O4 67°; O2-C3-O4-H15 -166°; O2-C3-C5-C6 166°; C5-C6-C7-O8 15°; C6-C7-C9-Cl10 49°; hydrogen bond O4-H···O8 2.05 Å, 0.00
2: C1-O2-C3-O4 63°; O2-C3-O4-H15 65°; O2-C3-C5-C6 -61°; C5-C6-C7-O8 -32°; C6-C7-C9-Cl10 60°; hydrogen bond O4-H···O8 1.85 Å, 2.07
3: C1-O2-C3-O4 63°; O2-C3-O4-H15 64°; O2-C3-C5-C6 -62°; C5-C6-C7-O8 -27°; C6-C7-C9-Cl10 -42°; hydrogen bond O4-H···O8 1.84 Å, 2.49
4: C1-O2-C3-O4 72°; O2-C3-O4-H15 57°; O2-C3-C5-C6 113°; C5-C6-C7-O8 -17°; C6-C7-C9-Cl10 -51°, 8.73

19
CO[C@@H](O)/C=C\C(=O)CCl conformer 1, 0.00 kJ/mol
C 0.89 3.28 0.36
O -0.21 2.43 0.08
C 0.07 1.09 0.31
O 0.27 0.90 1.69
C -1.12 0.32 -0.20
C -1.16 -1.00 -0.41
C -0.04 -1.91 -0.13
O 0.92 -1.61 0.56
C -0.12 -3.32 -0.68
Cl -0.55 -3.32 -2.41
H 1.76 2.99 -0.24
H 0.59 4.28 0.09
H 1.16 3.23 1.41
H 0.98 0.80 -0.23
H 0.67 0.02 1.76
H -1.99 0.93 -0.42
H -2.05 -1.45 -0.83
H -0.90 -3.87 -0.15
H 0.83 -3.81 -0.56

19
CO[C@@H](O)/C=C\C(=O)CCl conformer 2, 2.07 kJ/mol
C 0.45 1.42 -2.43
O -0.17 0.79 -1.31
C -0.17 -0.61 -1.43
O 1.11 -1.15 -1.43
C -1.04 -1.12 -0.30
C -0.84 -0.95 1.01
C 0.31 -0.24 1.61
O 1.42 -0.21 1.13
C 0.05 0.50 2.91
Cl -0.50 -0.62 4.18
H 0.41 2.49 -2.25
H 1.49 1.10 -2.52
H -0.09 1.18 -3.35
H -0.61 -0.90 -2.39
H 1.49 -0.96 -0.56
H -1.94 -1.64 -0.60
H -1.59 -1.31 1.71
H -0.73 1.25 2.77
H 0.97 0.97 3.24

19
CO[C@@H](O)/C=C\C(=O)CCl conformer 3, 2.49 kJ/mol
C 1.58 -1.08 2.15
O 0.71 -0.26 1.38
C 1.41 0.51 0.44
O 2.05 -0.26 -0.53
C 0.40 1.48 -0.14
C -0.71 1.18 -0.82
C -1.15 -0.17 -1.21
O -0.41 -1.12 -1.39
C -2.63 -0.37 -1.50
Cl -3.67 0.46 -0.33
H 2.32 -0.47 2.67
H 0.96 -1.60 2.87
H 2.09 -1.80 1.52
H 2.20 1.07 0.94
H 1.35 -0.72 -1.01
H 0.59 2.53 0.05
H -1.38 1.99 -1.11
H -2.85 -1.43 -1.47
H -2.86 0.03 -2.49

19
CO[C@@H](O)/C=C\C(=O)CCl conformer 4, 8.73 kJ/mol
C -1.74 -0.76 -2.49
O -0.57 -1.09 -1.75
C -0.75 -0.92 -0.38
O -1.59 -1.90 0.17
C 0.62 -1.00 0.23
C 1.31 -0.02 0.82
C 0.86 1.39 0.93
O -0.01 1.89 0.25
C 1.62 2.26 1.92
Cl 1.71 1.50 3.52
H -1.50 -0.93 -3.54
H -2.58 -1.38 -2.20
H -1.99 0.29 -2.34
H -1.24 0.03 -0.16
H -1.21 -2.76 -0.04
H 1.06 -1.99 0.20
H 2.26 -0.25 1.28
H 1.11 3.21 2.02
H 2.64 2.41 1.57